# Conformers, calculated (isolated molecules, atoms numbered as in the SMILES, hydrogens last, machine-learned potential, ±0.1 kcal/mol)

## COC/C=C\N(C)CNC(C)=O

| conformer | shape | relative energy (kcal/mol) |
| --- | --- | --- |
| 1 | C1-O2-C3-C4 63°; O2-C3-C4-C5 77°; C4-C5-N6-C7 -152°; C5-N6-C8-N9 -72°; N6-C8-N9-C10 -96°; hydrogen bond N9-H···O2 1.93 Å | 0.00 |
| 2 | C1-O2-C3-C4 179°; O2-C3-C4-C5 79°; C4-C5-N6-C7 -165°; C5-N6-C8-N9 -65°; N6-C8-N9-C10 -95°; hydrogen bond N9-H···O2 2.07 Å | 0.09 |
| 3 | C1-O2-C3-C4 179°; O2-C3-C4-C5 62°; C4-C5-N6-C7 16°; C5-N6-C8-N9 74°; N6-C8-N9-C10 98° | 2.52 |

## COC/C=C/N(C)CS

| conformer | shape | relative energy (kcal/mol) |
| --- | --- | --- |
| 1 | C1-O2-C3-C4 71°; O2-C3-C4-C5 -112°; C4-C5-N6-C7 7°; C5-N6-C8-S9 -78°; N6-C8-S9-H22 66° | 0.00 |
| 2 | C1-O2-C3-C4 69°; O2-C3-C4-C5 -118°; C4-C5-N6-C7 -155°; C5-N6-C8-S9 -73°; N6-C8-S9-H22 68° | 0.11 |
| 3 | C1-O2-C3-C4 67°; O2-C3-C4-C5 105°; C4-C5-N6-C7 7°; C5-N6-C8-S9 -77°; N6-C8-S9-H22 65° | 1.14 |
| 4 | C1-O2-C3-C4 79°; O2-C3-C4-C5 19°; C4-C5-N6-C7 7°; C5-N6-C8-S9 -76°; N6-C8-S9-H22 67° | 1.30 |
| 5 | C1-O2-C3-C4 82°; O2-C3-C4-C5 9°; C4-C5-N6-C7 -8°; C5-N6-C8-S9 75°; N6-C8-S9-H22 -66° | 1.51 |

## COC/C=C/N(C)C[S@](C)=O

| conformer | shape | relative energy (kcal/mol) |
| --- | --- | --- |
| 1 | C1-O2-C3-C4 69°; O2-C3-C4-C5 -112°; C4-C5-N6-C7 1°; C5-N6-C8-S9 -95°; N6-C8-S9-C10 56° | 0.00 |
| 2 | C1-O2-C3-C4 -176°; O2-C3-C4-C5 -112°; C4-C5-N6-C7 -3°; C5-N6-C8-S9 88°; N6-C8-S9-C10 -68° | 0.23 |
| 3 | C1-O2-C3-C4 -67°; O2-C3-C4-C5 121°; C4-C5-N6-C7 158°; C5-N6-C8-S9 76°; N6-C8-S9-C10 -179° | 0.40 |
| 4 | C1-O2-C3-C4 -178°; O2-C3-C4-C5 6°; C4-C5-N6-C7 2°; C5-N6-C8-S9 -93°; N6-C8-S9-C10 55° | 0.47 |
| 5 | C1-O2-C3-C4 179°; O2-C3-C4-C5 -3°; C4-C5-N6-C7 -5°; C5-N6-C8-S9 77°; N6-C8-S9-C10 -179° | 0.84 |